Computed conformers (gas phase, atoms numbered as in the SMILES, hydrogens last, ±0.4 kJ/mol)

**N[C@H](Cl)O[C@@H](C(F)F)[C@@H](N)c1nnno1**

| conformer | shape | energy above the lowest (kJ/mol) |
| --- | --- | --- |
| 1 | H16-N1-C2-Cl3 70°; N1-C2-O4-C5 -142°; C2-O4-C5-C6 156°; O4-C5-C6-F7 177°; O4-C5-C9-N10 -47° | 0.00 |
| 2 | H16-N1-C2-Cl3 -177°; N1-C2-O4-C5 -171°; C2-O4-C5-C6 109°; O4-C5-C6-F7 -68°; O4-C5-C9-N10 173° | 8.80 |
| 3 | H16-N1-C2-Cl3 -177°; N1-C2-O4-C5 -168°; C2-O4-C5-C6 97°; O4-C5-C6-F7 57°; O4-C5-C9-N10 54° | 13.19 |
| 4 | H16-N1-C2-Cl3 -68°; N1-C2-O4-C5 -75°; C2-O4-C5-C6 103°; O4-C5-C6-F7 66°; O4-C5-C9-N10 54° | 14.20 |
| 5 | H16-N1-C2-Cl3 -39°; N1-C2-O4-C5 55°; C2-O4-C5-C6 123°; O4-C5-C6-F7 64°; O4-C5-C9-N10 169° | 16.98 |

**N[C@H](Cl)O[C@H](C(F)F)[C@@H](N)c1nnno1**

| conformer | shape | energy above the lowest (kJ/mol) |
| --- | --- | --- |
| 1 | H16-N1-C2-Cl3 51°; N1-C2-O4-C5 -59°; C2-O4-C5-C6 -89°; O4-C5-C6-F7 -57°; O4-C5-C9-N10 -176° | 0.00 |
| 2 | H16-N1-C2-Cl3 -175°; N1-C2-O4-C5 -170°; C2-O4-C5-C6 -109°; O4-C5-C6-F7 162°; O4-C5-C9-N10 176° | 4.05 |
| 3 | H16-N1-C2-Cl3 -72°; N1-C2-O4-C5 -69°; C2-O4-C5-C6 -99°; O4-C5-C6-F7 70°; O4-C5-C9-N10 74° | 6.17 |
| 4 | H16-N1-C2-Cl3 62°; N1-C2-O4-C5 -172°; C2-O4-C5-C6 -135°; O4-C5-C6-F7 -59°; O4-C5-C9-N10 180° | 7.14 |
| 5 | H16-N1-C2-Cl3 -161°; N1-C2-O4-C5 56°; C2-O4-C5-C6 -95°; O4-C5-C6-F7 -171°; O4-C5-C9-N10 -66° | 7.38 |